Calculated forces (±0.2 kcal/mol/Å), one bond to hydrogen stretched or pressed. Atoms in the order of the SMILES, hydrogens last

molecule	bond	relaxed length (Å)	length (Å)	force on H, away from its neighbour (kcal/mol/Å)	energy above the relaxed shape (kcal/mol)
C=C[C@@H](CN)C[C@@H](C=C)P(C)C	C6–H22	1.094	1.423	-98.5	22.0